## Computed electron affinities of radicals (gas phase, 298.15 K, ±0.5 kcal/mol)

radical,anion,electron affinity (kcal/mol)
Cc1ccc(N[NH])nc1,Cc1ccc(N[NH-])nc1,15.3
Cc1ccc(N[O])nc1,Cc1ccc(N[O-])nc1,28.0
Cc1ccc([N]N)nc1,Cc1ccc([N-]N)nc1,28.7
Cc1ccc([N]O)nc1,Cc1ccc([N-]O)nc1,38.6
CC1=CC(O)=C[N]1,Cc1cc(O)c[n-]1,40.5
CC1=C[N]C=C1,Cc1cc[n-]c1,46.9
Cc1cc([S])nn1CN,Cc1cc([S-])nn1CN,49.8
Cc1cc(C([O])=O)co1,Cc1cc(C(=O)[O-])co1,81.4